## Conformers (calculated, isolated molecules, atoms numbered as in the SMILES, hydrogens last, from a machine-learned potential, ±0.004 eV)

### CO/C=C\C=C/C1CCC1

conformer: shape | ΔE (eV)
1: C1-O2-C3-C4 -170°; C3-C4-C5-C6 -179°; C5-C6-C7-C8 -129° | 0.000
2: C1-O2-C3-C4 -168°; C3-C4-C5-C6 179°; C5-C6-C7-C8 -80° | 0.076
3: C1-O2-C3-C4 173°; C3-C4-C5-C6 179°; C5-C6-C7-C8 55° | 0.114
4: C1-O2-C3-C4 -171°; C3-C4-C5-C6 48°; C5-C6-C7-C8 -120° | 0.122
5: C1-O2-C3-C4 -4°; C3-C4-C5-C6 176°; C5-C6-C7-C8 126° | 0.131

### CO/C=C/C=C\C=O

1: C1-O2-C3-C4 0°; C3-C4-C5-C6 -180°; C5-C6-C7-O8 0° | 0.000
2: C1-O2-C3-C4 0°; C3-C4-C5-C6 180°; C5-C6-C7-O8 -180° | 0.036
3: C1-O2-C3-C4 176°; C3-C4-C5-C6 -180°; C5-C6-C7-O8 -180° | 0.120
4: C1-O2-C3-C4 -3°; C3-C4-C5-C6 -41°; C5-C6-C7-O8 171° | 0.188
5: C1-O2-C3-C4 165°; C3-C4-C5-C6 -39°; C5-C6-C7-O8 169° | 0.255

### CO/C=C\C=C/C=O

1: C1-O2-C3-C4 -175°; C3-C4-C5-C6 -179°; C5-C6-C7-O8 -180° | 0.000
2: C1-O2-C3-C4 -168°; C3-C4-C5-C6 -44°; C5-C6-C7-O8 174° | 0.138
3: C1-O2-C3-C4 0°; C3-C4-C5-C6 -180°; C5-C6-C7-O8 180° | 0.152
4: C1-O2-C3-C4 0°; C3-C4-C5-C6 180°; C5-C6-C7-O8 1° | 0.157
5: C1-O2-C3-C4 -23°; C3-C4-C5-C6 -50°; C5-C6-C7-O8 177° | 0.243

### CO/C=C/C=C/CCl

1: C1-O2-C3-C4 -1°; C3-C4-C5-C6 179°; C5-C6-C7-Cl8 -117° | 0.000
2: C1-O2-C3-C4 0°; C3-C4-C5-C6 -180°; C5-C6-C7-Cl8 0° | 0.046
3: C1-O2-C3-C4 -172°; C3-C4-C5-C6 -179°; C5-C6-C7-Cl8 -114° | 0.086
4: C1-O2-C3-C4 -173°; C3-C4-C5-C6 -180°; C5-C6-C7-Cl8 1° | 0.127
5: C1-O2-C3-C4 2°; C3-C4-C5-C6 36°; C5-C6-C7-Cl8 -117° | 0.131

### CO/C=C/C=C\CCl

1: C1-O2-C3-C4 0°; C3-C4-C5-C6 -178°; C5-C6-C7-Cl8 -101° | 0.000
2: C1-O2-C3-C4 -171°; C3-C4-C5-C6 179°; C5-C6-C7-Cl8 112° | 0.089
3: C1-O2-C3-C4 1°; C3-C4-C5-C6 41°; C5-C6-C7-Cl8 -101° | 0.097
4: C1-O2-C3-C4 -166°; C3-C4-C5-C6 39°; C5-C6-C7-Cl8 -99° | 0.156
5: C1-O2-C3-C4 162°; C3-C4-C5-C6 -43°; C5-C6-C7-Cl8 -131° | 0.217

### CO/C=C\C=C/CO

1: C1-O2-C3-C4 171°; C3-C4-C5-C6 180°; C5-C6-C7-O8 -121°; C6-C7-O8-H18 53° | 0.000
2: C1-O2-C3-C4 -167°; C3-C4-C5-C6 -49°; C5-C6-C7-O8 107°; C6-C7-O8-H18 -65° | 0.039
3: C1-O2-C3-C4 180°; C3-C4-C5-C6 -178°; C5-C6-C7-O8 -63°; C6-C7-O8-H18 -38° | 0.039
4: C1-O2-C3-C4 -170°; C3-C4-C5-C6 -178°; C5-C6-C7-O8 -133°; C6-C7-O8-H18 -172° | 0.057
5: C1-O2-C3-C4 172°; C3-C4-C5-C6 -178°; C5-C6-C7-O8 -136°; C6-C7-O8-H18 -173° | 0.058